Conformers of CN(C)[C@@H]1C=CCC[C@H]1CC(=O)O, calculated (gas phase, atoms numbered as in the SMILES, hydrogens last, machine-learned potential, ±0.004 eV)

conformer	shape	ΔE (eV)
1	C1-N2-C4-C5 48°; C8-C9-C10-C11 -145°; C9-C10-C11-O12 125°; C10-C11-O13-H30 4°; hydrogen bond O13-H···N2 1.70 Å	0.000
2	C1-N2-C4-C5 -75°; C8-C9-C10-C11 -164°; C9-C10-C11-O12 48°; C10-C11-O13-H30 -178°	0.030
3	C1-N2-C4-C5 52°; C8-C9-C10-C11 -72°; C9-C10-C11-O12 -15°; C10-C11-O13-H30 178°	0.039
4	C1-N2-C4-C5 -79°; C8-C9-C10-C11 -174°; C9-C10-C11-O12 -129°; C10-C11-O13-H30 179°	0.058
5	C1-N2-C4-C5 -76°; C8-C9-C10-C11 59°; C9-C10-C11-O12 10°; C10-C11-O13-H30 -178°	0.087